## Acidities (calculated, isolated molecules, 298.15 K, ±0.03 eV)

### CC(=O)C1CC(=O)N(N(C)C)C1

{"ion_formed": "[CH2-]C(=O)C1CC(=O)N(N(C)C)C1", "atom": "C", "deprotonation_enthalpy_ev": 15.420}
{"ion_formed": "CC(=O)[C-]1CC(=O)N(N(C)C)C1", "atom": "C", "deprotonation_enthalpy_ev": 15.456}
{"ion_formed": "CC(=O)C1[CH-]C(=O)N(N(C)C)C1", "atom": "C", "deprotonation_enthalpy_ev": 15.727}

### Cc1ccnc2cc(S)nc(S(C)(=O)=O)c12

{"ion_formed": "Cc1ccnc2cc([S-])nc(S(C)(=O)=O)c12", "atom": "S", "deprotonation_enthalpy_ev": 14.079}
{"ion_formed": "[CH2-]S(=O)(=O)c1nc(S)cc2nccc(C)c12", "atom": "C", "deprotonation_enthalpy_ev": 15.467}